Bond dissociation enthalpies (computed, gas phase, 298.15 K, ±2 kJ/mol)

Cc1ccc(-c2ccc(S(C)=O)o2)cc1

| bond | radicals formed | bond dissociation enthalpy (kJ/mol) |
| --- | --- | --- |
| C-C | methyl radical ([CH3]) + CS(=O)c1ccc(-c2cc[c]cc2)o1 | 434.5 |
| C-C | Cc1cc[c]cc1 + CS(=O)c1cc[c]o1 | 537.3 |
| C-S | Cc1ccc(-c2cc[c]o2)cc1 + C[S]=O | 293.5 |
| C-S | Cc1ccc(-c2ccc([S]=O)o2)cc1 + methyl radical ([CH3]) | 210.4 |
| C-H | [CH2]c1ccc(-c2ccc(S(C)=O)o2)cc1 + hydrogen atom ([H]) | 367.9 |
| C-H | Cc1[c]cc(-c2ccc(S(C)=O)o2)cc1 + hydrogen atom ([H]) | 471.9 |
| C-H | Cc1c[c]c(-c2ccc(S(C)=O)o2)cc1 + hydrogen atom ([H]) | 471.4 |
| C-H | Cc1ccc(-c2[c]cc(S(C)=O)o2)cc1 + hydrogen atom ([H]) | 501.3 |
| C-H | Cc1ccc(-c2c[c]c(S(C)=O)o2)cc1 + hydrogen atom ([H]) | 504.2 |
| C-H | [CH2]S(=O)c1ccc(-c2ccc(C)cc2)o1 + hydrogen atom ([H]) | 428.3 |

C=CCOC(F)C=C

| bond | radicals formed | bond dissociation enthalpy (kJ/mol) |
| --- | --- | --- |
| C-C | vinyl radical ([CH]=C) + [CH2]OC(F)C=C | 413.1 |
| C-O | allyl radical ([CH2]C=C) + C=CC([O])F | 295.7 |
| C-O | C=CC[O] + C=C[CH]F | 332.5 |
| C-F | C=C[CH]OCC=C + fluorine atom ([F]) | 427.0 |
| C-C | C=CCO[CH]F + vinyl radical ([CH]=C) | 426.3 |
| C-H | [CH]=CCOC(F)C=C + hydrogen atom ([H]) | 466.2 |
| C-H | C=[C]COC(F)C=C + hydrogen atom ([H]) | 458.0 |
| C-H | C=C[CH]OC(F)C=C + hydrogen atom ([H]) | 344.8 |
| C-H | C=CCO[C](F)C=C + hydrogen atom ([H]) | 367.0 |
| C-H | C=[C]C(F)OCC=C + hydrogen atom ([H]) | 467.7 |
| C-H | [CH]=CC(F)OCC=C + hydrogen atom ([H]) | 466.9 |

CS(=O)(=O)N1CCC(N)CC1

| bond | radicals formed | bond dissociation enthalpy (kJ/mol) |
| --- | --- | --- |
| C-S | methyl radical ([CH3]) + NC1CCN([S](=O)=O)CC1 | 307.4 |
| N-S | C[S](=O)=O + NC1CC[N]CC1 | 305.7 |
| C-N | CS(=O)(=O)N1CC[CH]CC1 + amino radical ([NH2]) | 363.5 |
| C-H | [CH2]S(=O)(=O)N1CCC(N)CC1 + hydrogen atom ([H]) | 433.2 |
| C-H | CS(=O)(=O)N1[CH]CC(N)CC1 + hydrogen atom ([H]) | 403.2 |
| C-H | CS(=O)(=O)N1C[CH]C(N)CC1 + hydrogen atom ([H]) | 424.0 |
| C-H | CS(=O)(=O)N1CC[C](N)CC1 + hydrogen atom ([H]) | 386.2 |
| N-H | CS(=O)(=O)N1CCC([NH])CC1 + hydrogen atom ([H]) | 422.3 |

CS(=O)(=O)C(CCC#N)C(=O)O

| bond | radicals formed | bond dissociation enthalpy (kJ/mol) |
| --- | --- | --- |
| C-S | methyl radical ([CH3]) + N#CCCC(C(=O)O)[S](=O)=O | 304.9 |
| C-S | C[S](=O)=O + N#CCC[CH]C(=O)O | 260.2 |
| C-C | CS(=O)(=O)[CH]C(=O)O + [CH2]CC#N | 375.7 |
| C-C | [CH2]C(C(=O)O)S(C)(=O)=O + [CH2]C#N | 341.7 |
| C-C | [CH2]CC(C(=O)O)S(C)(=O)=O + [C]#N | 508.6 |
| C-C | CS(=O)(=O)[CH]CCC#N + O=[C]O | 373.8 |
| C-O | CS(=O)(=O)C([C]=O)CCC#N + hydroxyl radical ([OH]) | 460.8 |
| C-H | [CH2]S(=O)(=O)C(CCC#N)C(=O)O + hydrogen atom ([H]) | 440.4 |
| C-H | CS(=O)(=O)[C](CCC#N)C(=O)O + hydrogen atom ([H]) | 402.7 |
| C-H | CS(=O)(=O)C([CH]CC#N)C(=O)O + hydrogen atom ([H]) | 414.2 |
| C-H | CS(=O)(=O)C(C[CH]C#N)C(=O)O + hydrogen atom ([H]) | 392.6 |
| O-H | CS(=O)(=O)C(CCC#N)C([O])=O + hydrogen atom ([H]) | 466.7 |

CC(C)(C)c1cccc(OCF)c1

| bond | radicals formed | bond dissociation enthalpy (kJ/mol) |
| --- | --- | --- |
| C-C | methyl radical ([CH3]) + C[C](C)c1cccc(OCF)c1 | 317.8 |
| C-C | tert-butyl radical (C[C](C)C) + FCOc1c[c]ccc1 | 412.5 |
| C-O | CC(C)(C)c1c[c]ccc1 + [O]CF | 412.2 |
| C-O | CC(C)(C)c1cccc([O])c1 + [CH2]F | 306.0 |
| C-F | [CH2]Oc1cccc(C(C)(C)C)c1 + fluorine atom ([F]) | 483.2 |
| C-H | [CH2]C(C)(C)c1cccc(OCF)c1 + hydrogen atom ([H]) | 427.4 |
| C-H | CC(C)(C)c1[c]ccc(OCF)c1 + hydrogen atom ([H]) | 469.7 |
| C-H | CC(C)(C)c1c[c]cc(OCF)c1 + hydrogen atom ([H]) | 470.9 |
| C-H | CC(C)(C)c1cc[c]c(OCF)c1 + hydrogen atom ([H]) | 476.3 |
| C-H | CC(C)(C)c1cccc(O[CH]F)c1 + hydrogen atom ([H]) | 418.2 |
| C-H | CC(C)(C)c1[c]c(OCF)ccc1 + hydrogen atom ([H]) | 468.8 |

NC(=O)c1cccc(C(=O)OCC2CC2)c1

| bond | radicals formed | bond dissociation enthalpy (kJ/mol) |
| --- | --- | --- |
| C-N | amino radical ([NH2]) + O=[C]c1cccc(C(=O)OCC2CC2)c1 | 413.0 |
| C-C | N[C]=O + O=C(OCC1CC1)c1c[c]ccc1 | 422.5 |
| C-C | NC(=O)c1c[c]ccc1 + O=[C]OCC1CC1 | 450.9 |
| C-O | NC(=O)c1cccc([C]=O)c1 + [O]CC1CC1 | 421.9 |
| C-O | NC(=O)c1cccc(C([O])=O)c1 + [CH2]C1CC1 | 367.7 |
| C-C | [CH2]OC(=O)c1cccc(C(N)=O)c1 + [CH]1CC1 | 415.2 |
| N-H | [NH]C(=O)c1cccc(C(=O)OCC2CC2)c1 + hydrogen atom ([H]) | 464.4 |
| C-H | NC(=O)c1[c]ccc(C(=O)OCC2CC2)c1 + hydrogen atom ([H]) | 466.9 |
| C-H | NC(=O)c1c[c]cc(C(=O)OCC2CC2)c1 + hydrogen atom ([H]) | 473.3 |
| C-H | NC(=O)c1cc[c]c(C(=O)OCC2CC2)c1 + hydrogen atom ([H]) | 476.7 |
| C-H | NC(=O)c1cccc(C(=O)O[CH]C2CC2)c1 + hydrogen atom ([H]) | 402.8 |
| C-H | NC(=O)c1cccc(C(=O)OC[C]2CC2)c1 + hydrogen atom ([H]) | 449.5 |
| C-H | NC(=O)c1cccc(C(=O)OCC2[CH]C2)c1 + hydrogen atom ([H]) | 456.4 |
| C-H | NC(=O)c1[c]c(C(=O)OCC2CC2)ccc1 + hydrogen atom ([H]) | 468.3 |

SCCCCCS

| bond | radicals formed | bond dissociation enthalpy (kJ/mol) |
| --- | --- | --- |
| C-S | sulfanyl radical ([SH]) + [CH2]CCCCS | 312.0 |
| C-C | [CH2]S + [CH2]CCCS | 347.1 |
| C-C | [CH2]CS + [CH2]CCS | 367.8 |
| S-H | [S]CCCCCS + hydrogen atom ([H]) | 362.7 |
| C-H | S[CH]CCCCS + hydrogen atom ([H]) | 392.0 |
| C-H | SC[CH]CCCS + hydrogen atom ([H]) | 406.7 |
| C-H | SCC[CH]CCS + hydrogen atom ([H]) | 409.8 |